# Isomers, computed (isolated molecules, 298.15 K)

## C12H13NS (±3 kJ/mol)

isomer: enthalpy above the lowest of these (kJ/mol)
CCc1ccc2ccc(SC)nc2c1: 0.0
CCc1ccc2ccc(SC)cc2n1: 7.6
CCc1csc(Cc2ccccc2)n1: 25.4
CC(C)c1ncccc1-c1cccs1: 49.2
N[C@H](Cc1cccs1)c1ccccc1: 53.3
CN(C)c1ccc2cccc(S)c2c1: 54.2
NCc1cscc1Cc1ccccc1: 57.3
NCc1ccc(Cc2ccccc2)s1: 63.9
NC[C@H](c1ccccc1)c1cccs1: 66.8
CN(C)c1ccc(-c2ccccc2)s1: 93.0
CSc1cccc2cc(C3CC3)[nH]c12: 100.1
C=C[C@H](N/C=C\C#CC)c1cccs1: 325.0

## C7H12O3 (±0.8 kJ/mol)

O=C1CC[C@H](CO)C[C@@H]1O: 0.0
O=C1CC[C@H](CO)C[C@H]1O: 6.8

## C9H10BrClN4O4S3 (±1.3 kJ/mol)

NC[C@]1(OC(=O)c2nnc(O)c(S)n2)O[C@H]([C@H](S)Br)[C@@H](Cl)S1: 0.0
NC[C@]1(OC(=O)c2nnc(O)c(S)n2)O[C@@H]([C@H](S)Br)[C@H](Cl)S1: 6.6
NC[C@]1(OC(=O)c2nnc(O)c(S)n2)O[C@@H]([C@@H](S)Br)[C@H](Cl)S1: 6.7
NC[C@]1(OC(=O)c2nnc(O)c(S)n2)O[C@@H]([C@H](S)Br)[C@@H](Cl)S1: 13.5

## C6H12ClNO2 (±1.9 kJ/mol)

NC[C@H](Cl)CCCC(=O)O: 0.0
NC[C@H](CCl)CCC(=O)O: 10.0
NC[C@H](CCCl)CC(=O)O: 10.9
NC(=O)[C@H](Cl)CCCCO: 20.4
CC(=O)N[C@H](CO)CCCl: 24.7
COC[C@H](Cl)CCC(N)=O: 50.1
CN(C)CC[C@H](Cl)C(=O)O: 57.0
CN(C)[C@H](CCCl)C(=O)O: 60.7
COC(=O)[C@H](Cl)CCCN: 64.1
CC(C)[C@H](Cl)CC[N+](=O)[O-]: 288.4
CC(C)(C)[C@H](Cl)C[N+](=O)[O-]: 293.7
CC[C@H](CCCl)C[N+](=O)[O-]: 299.1